# Conformers (computed, gas phase, atoms numbered as in the SMILES, hydrogens last, ±0.1 kcal/mol)

## CNC[C@@H](C)[C@@H]1S[C@@]1(CCO)/N=N/c1nnno1

conformer	shape	ΔE (kcal/mol)
1	C1-N2-C3-C4 -173°; N2-C3-C4-C5 -57°; C3-C4-C6-S7 -174°; S7-C8-C9-C10 -168°; C8-C9-C10-O11 61°	0.00
2	C1-N2-C3-C4 -87°; N2-C3-C4-C5 176°; C3-C4-C6-S7 171°; S7-C8-C9-C10 57°; C8-C9-C10-O11 -84°	1.21
3	C1-N2-C3-C4 -179°; N2-C3-C4-C5 65°; C3-C4-C6-S7 161°; S7-C8-C9-C10 75°; C8-C9-C10-O11 -180°	2.14
4	C1-N2-C3-C4 57°; N2-C3-C4-C5 57°; C3-C4-C6-S7 158°; S7-C8-C9-C10 62°; C8-C9-C10-O11 179°	2.63
5	C1-N2-C3-C4 -72°; N2-C3-C4-C5 174°; C3-C4-C6-S7 174°; S7-C8-C9-C10 61°; C8-C9-C10-O11 -84°	3.25

## OCC[C@@H]1NCN[C@@H]2CCC[C@@]12C(F)(F)F

conformer	shape	ΔE (kcal/mol)
1	H17-O1-C2-C3 -46°; O1-C2-C3-C4 69°; C2-C3-C4-N5 -66°; C11-C12-C13-F14 57°; C3 on C4 equatorial; C9 on C8 equatorial; C11 on C12 equatorial; C13 on C12 axial; hydrogen bond O1-H···N5 2.01 Å	0.00
2	H17-O1-C2-C3 74°; O1-C2-C3-C4 -43°; C2-C3-C4-N5 -48°; C11-C12-C13-F14 52°; C3 on C4 equatorial; C9 on C8 equatorial; C11 on C12 equatorial; C13 on C12 axial	1.91
3	H17-O1-C2-C3 65°; O1-C2-C3-C4 170°; C2-C3-C4-N5 -170°; C11-C12-C13-F14 178°; C3 on C4 equatorial; C9 on C8 equatorial; C11 on C12 equatorial; C13 on C12 axial	4.48
4	H17-O1-C2-C3 173°; O1-C2-C3-C4 169°; C2-C3-C4-N5 -170°; C11-C12-C13-F14 -61°; C3 on C4 equatorial; C9 on C8 equatorial; C11 on C12 equatorial; C13 on C12 axial	4.68
5	H17-O1-C2-C3 -50°; O1-C2-C3-C4 -73°; C2-C3-C4-N5 -158°; C11-C12-C13-F14 -62°; C3 on C4 equatorial; C9 on C8 equatorial; C11 on C12 equatorial; C13 on C12 axial	5.29

## OCC[C@@H]1NCN[C@@H]2CCC[C@]12C(F)(F)F

conformer	shape	ΔE (kcal/mol)
1	H17-O1-C2-C3 -178°; O1-C2-C3-C4 61°; C2-C3-C4-N5 -85°; C11-C12-C13-F14 55°; C3 on C4 equatorial; C9 on C8 equatorial; C11 on C12 axial; C13 on C12 equatorial; hydrogen bond N5-H···O1 2.13 Å	0.00
2	H17-O1-C2-C3 65°; O1-C2-C3-C4 68°; C2-C3-C4-N5 -70°; C11-C12-C13-F14 57°; C3 on C4 equatorial; C9 on C8 equatorial; C11 on C12 axial; C13 on C12 equatorial; hydrogen bond N5-H···O1 2.10 Å	0.18
3	H17-O1-C2-C3 -47°; O1-C2-C3-C4 71°; C2-C3-C4-N5 -62°; C11-C12-C13-F14 56°; hydrogen bond O1-H···N5 1.99 Å	0.61
4	H17-O1-C2-C3 -62°; O1-C2-C3-C4 -174°; C2-C3-C4-N5 -67°; C11-C12-C13-F14 -179°; C3 on C4 equatorial; C9 on C8 equatorial; C11 on C12 axial; C13 on C12 equatorial	2.40
5	H17-O1-C2-C3 -64°; O1-C2-C3-C4 -50°; C2-C3-C4-N5 -46°; C11-C12-C13-F14 -60°; C3 on C4 equatorial; C9 on C8 equatorial; C11 on C12 axial; C13 on C12 equatorial	3.07

## CC(C)c1ccccc1C(N)=O

conformer	shape	ΔE (kcal/mol)
1	C1-C2-C4-C5 79°; C8-C9-C10-N11 46°; C9-C10-N11-H24 176°	0.00
2	C1-C2-C4-C5 55°; C8-C9-C10-N11 123°; C9-C10-N11-H24 -13°	1.49
3	C1-C2-C4-C5 100°; C8-C9-C10-N11 56°; C9-C10-N11-H24 178°	1.63

## CC(C)(C)/N=C/C=C/[C@@H]1CO1

conformer	shape	ΔE (kcal/mol)
1	C1-C2-N5-C6 123°; N5-C6-C7-C8 -180°; C7-C8-C9-C10 -151°	0.00
2	C1-C2-N5-C6 1°; N5-C6-C7-C8 179°; C7-C8-C9-C10 67°	0.87
3	C1-C2-N5-C6 0°; N5-C6-C7-C8 -8°; C7-C8-C9-C10 -152°	2.62
4	C1-C2-N5-C6 70°; N5-C6-C7-C8 6°; C7-C8-C9-C10 69°	4.03

## CC(C)(C)/N=C\C=C\[C@@H]1CO1

conformer	shape	ΔE (kcal/mol)
1	C1-C2-N5-C6 -62°; N5-C6-C7-C8 178°; C7-C8-C9-C10 -152°	0.00
2	C1-C2-N5-C6 63°; N5-C6-C7-C8 179°; C7-C8-C9-C10 66°	0.09